Conformers (calculated, gas phase, atoms numbered as in the SMILES, hydrogens last, machine-learned potential, ±0.4 kJ/mol)

**Fc1ccc([C@H]2C=C2C2CCC2)cc1**

conformer	shape	ΔE (kJ/mol)
1	C4-C5-C6-C7 155°; C7-C8-C9-C10 -133°	0.0
2	C4-C5-C6-C7 -16°; C7-C8-C9-C10 5°	2.5
3	C4-C5-C6-C7 -21°; C7-C8-C9-C10 -8°	2.9
4	C4-C5-C6-C7 162°; C7-C8-C9-C10 8°	3.7

**C=Cc1cccc2cc(C(C)(C)C)[nH]c12**

conformer	shape	ΔE (kJ/mol)
1	C1-C2-C3-C4 154°; C8-C9-C10-C11 -2°	0.0
2	C1-C2-C3-C4 28°; C8-C9-C10-C11 0°	3.1
3	C1-C2-C3-C4 28°; C8-C9-C10-C11 178°	7.9

**Fc1ccc([C@@H]2C=C[C@@H](C3CCC3)C=C2)cc1**

conformer	shape	ΔE (kJ/mol)
1	C4-C5-C6-C7 62°; C8-C9-C10-C11 -170°	0.0
2	C4-C5-C6-C7 -118°; C8-C9-C10-C11 -52°	3.0
3	C4-C5-C6-C7 -118°; C8-C9-C10-C11 -50°	5.1
4	C4-C5-C6-C7 -117°; C8-C9-C10-C11 -167°	5.3